## Conformers, calculated (isolated molecules, atoms numbered as in the SMILES, hydrogens last, from a machine-learned potential, ±0.4 kJ/mol)

### CC(=O)N[C@H]1CCC[C@H]1C(=O)O

conformer,shape,energy above the lowest (kJ/mol)
1,C1-C2-N4-C5 178°; C2-N4-C5-C6 139°; C8-C9-C10-O11 100°; C9-C10-O12-H25 178°,0.00
2,C1-C2-N4-C5 -179°; C2-N4-C5-C6 120°; C8-C9-C10-O11 101°; C9-C10-O12-H25 179°; hydrogen bond N4-H···O11 2.26 Å,0.14
3,C1-C2-N4-C5 174°; C2-N4-C5-C6 77°; C8-C9-C10-O11 47°; C9-C10-O12-H25 -178°; hydrogen bond N4-H···O11 2.13 Å,0.81
4,C1-C2-N4-C5 179°; C2-N4-C5-C6 81°; C8-C9-C10-O11 10°; C9-C10-O12-H25 -180°,6.44
5,C1-C2-N4-C5 -174°; C2-N4-C5-C6 145°; C8-C9-C10-O11 -28°; C9-C10-O12-H25 -20°; hydrogen bond O12-H···O3 1.79 Å,10.09

### CC(=O)N[C@H]1CCC[C@H]1C(C)(C)C

conformer,shape,energy above the lowest (kJ/mol)
1,C1-C2-N4-C5 -176°; C2-N4-C5-C6 87°; C8-C9-C10-C11 57°,0.00
2,C1-C2-N4-C5 12°; C2-N4-C5-C6 88°; C8-C9-C10-C11 53°,8.25
3,C1-C2-N4-C5 180°; C2-N4-C5-C6 -41°; C8-C9-C10-C11 53°,8.83

### CC(=O)N[C@H]1CCC[C@@H]1C(C)(C)C

conformer,shape,energy above the lowest (kJ/mol)
1,C1-C2-N4-C5 179°; C2-N4-C5-C6 79°; C8-C9-C10-C11 58°,0.00
2,C1-C2-N4-C5 -180°; C2-N4-C5-C6 80°; C8-C9-C10-C11 176°,0.05
3,C1-C2-N4-C5 179°; C2-N4-C5-C6 -63°; C8-C9-C10-C11 67°,4.72
4,C1-C2-N4-C5 -175°; C2-N4-C5-C6 -58°; C8-C9-C10-C11 -179°,5.26
5,C1-C2-N4-C5 4°; C2-N4-C5-C6 94°; C8-C9-C10-C11 -55°,10.68

### CC(=O)N[C@H]1CCC[C@H]1C(C)=O

conformer,shape,energy above the lowest (kJ/mol)
1,C1-C2-N4-C5 171°; C2-N4-C5-C6 174°; C8-C9-C10-C11 -117°,0.00
2,C1-C2-N4-C5 -176°; C2-N4-C5-C6 104°; C8-C9-C10-C11 -81°; hydrogen bond N4-H···O12 2.13 Å,1.91
3,C1-C2-N4-C5 173°; C2-N4-C5-C6 155°; C8-C9-C10-C11 -88°,1.92
4,C1-C2-N4-C5 176°; C2-N4-C5-C6 77°; C8-C9-C10-C11 -139°; hydrogen bond N4-H···O12 2.12 Å,2.30
5,C1-C2-N4-C5 172°; C2-N4-C5-C6 160°; C8-C9-C10-C11 -151°,2.79

### CC(=O)N[C@H]1CCC[C@@H]1C(N)=O

conformer,shape,energy above the lowest (kJ/mol)
1,C1-C2-N4-C5 -178°; C2-N4-C5-C6 169°; C8-C9-C10-N11 177°; C9-C10-N11-H25 175°; hydrogen bond N11-H···O3 1.93 Å,0.00
2,C1-C2-N4-C5 -177°; C2-N4-C5-C6 174°; C8-C9-C10-N11 167°; C9-C10-N11-H25 172°; hydrogen bond N11-H···O3 2.00 Å,0.24
3,C1-C2-N4-C5 176°; C2-N4-C5-C6 -65°; C8-C9-C10-N11 87°; C9-C10-N11-H25 -5°,18.75

### CC(=O)N[C@H]1CCC[C@H]1C1CC1

conformer,shape,energy above the lowest (kJ/mol)
1,C1-C2-N4-C5 174°; C2-N4-C5-C6 169°; C8-C9-C10-C11 -87°,0.00
2,C1-C2-N4-C5 -176°; C2-N4-C5-C6 79°; C8-C9-C10-C11 -85°,0.37
3,C1-C2-N4-C5 179°; C2-N4-C5-C6 149°; C8-C9-C10-C11 -157°,3.80
4,C1-C2-N4-C5 180°; C2-N4-C5-C6 80°; C8-C9-C10-C11 -88°,4.48
5,C1-C2-N4-C5 177°; C2-N4-C5-C6 164°; C8-C9-C10-C11 -48°,5.87